# Computed bond dissociation enthalpies (gas phase, 298.15 K, ±0.5 kcal/mol)

## CC(=O)N1CCC(c2ccccc2)CC1=O

{"bond": "C-H", "radicals_formed": "CC(=O)N1CC[C](c2ccccc2)CC1=O + hydrogen atom ([H])", "bond_dissociation_enthalpy_kcal_per_mol": 85.5}
{"bond": "C-C", "radicals_formed": "methyl radical ([CH3]) + O=[C]N1CCC(c2ccccc2)CC1=O", "bond_dissociation_enthalpy_kcal_per_mol": 88.4}
{"bond": "C-H", "radicals_formed": "CC(=O)N1CCC(c2ccccc2)[CH]C1=O + hydrogen atom ([H])", "bond_dissociation_enthalpy_kcal_per_mol": 92.0}
{"bond": "C-H", "radicals_formed": "CC(=O)N1[CH]CC(c2ccccc2)CC1=O + hydrogen atom ([H])", "bond_dissociation_enthalpy_kcal_per_mol": 93.9}
{"bond": "C-N", "radicals_formed": "acetyl radical (C[C]=O) + O=C1CC(c2ccccc2)CC[N]1", "bond_dissociation_enthalpy_kcal_per_mol": 95.4}
{"bond": "C-H", "radicals_formed": "[CH2]C(=O)N1CCC(c2ccccc2)CC1=O + hydrogen atom ([H])", "bond_dissociation_enthalpy_kcal_per_mol": 97.6}
{"bond": "C-H", "radicals_formed": "CC(=O)N1C[CH]C(c2ccccc2)CC1=O + hydrogen atom ([H])", "bond_dissociation_enthalpy_kcal_per_mol": 98.5}
{"bond": "C-C", "radicals_formed": "CC(=O)N1CC[CH]CC1=O + phenyl radical ([c]1ccccc1)", "bond_dissociation_enthalpy_kcal_per_mol": 100.0}
{"bond": "C-H", "radicals_formed": "CC(=O)N1CCC(c2[c]cccc2)CC1=O + hydrogen atom ([H])", "bond_dissociation_enthalpy_kcal_per_mol": 111.8}
{"bond": "C-H", "radicals_formed": "CC(=O)N1CCC(c2c[c]ccc2)CC1=O + hydrogen atom ([H])", "bond_dissociation_enthalpy_kcal_per_mol": 112.6}
{"bond": "C-H", "radicals_formed": "CC(=O)N1CCC(c2cc[c]cc2)CC1=O + hydrogen atom ([H])", "bond_dissociation_enthalpy_kcal_per_mol": 113.1}

## C=CCC#CCC=C

{"bond": "C-H", "radicals_formed": "C=C[CH]C#CCC=C + hydrogen atom ([H])", "bond_dissociation_enthalpy_kcal_per_mol": 78.8}
{"bond": "C-C", "radicals_formed": "vinyl radical ([CH]=C) + [CH2]C#CCC=C", "bond_dissociation_enthalpy_kcal_per_mol": 89.2}
{"bond": "C-H", "radicals_formed": "C=[C]CC#CCC=C + hydrogen atom ([H])", "bond_dissociation_enthalpy_kcal_per_mol": 109.1}
{"bond": "C-C", "radicals_formed": "allyl radical ([CH2]C=C) + [C]#CCC=C", "bond_dissociation_enthalpy_kcal_per_mol": 110.0}
{"bond": "C-H", "radicals_formed": "[CH]=CCC#CCC=C + hydrogen atom ([H])", "bond_dissociation_enthalpy_kcal_per_mol": 112.0}

## FCCc1ccc(Cl)cc1

{"bond": "C-C", "radicals_formed": "[CH2]F + [CH2]c1ccc(Cl)cc1", "bond_dissociation_enthalpy_kcal_per_mol": 79.5}
{"bond": "C-H", "radicals_formed": "FC[CH]c1ccc(Cl)cc1 + hydrogen atom ([H])", "bond_dissociation_enthalpy_kcal_per_mol": 89.4}
{"bond": "C-Cl", "radicals_formed": "FCCc1cc[c]cc1 + chlorine atom ([Cl])", "bond_dissociation_enthalpy_kcal_per_mol": 97.0}
{"bond": "C-H", "radicals_formed": "F[CH]Cc1ccc(Cl)cc1 + hydrogen atom ([H])", "bond_dissociation_enthalpy_kcal_per_mol": 99.9}
{"bond": "C-C", "radicals_formed": "[CH2]CF + Clc1cc[c]cc1", "bond_dissociation_enthalpy_kcal_per_mol": 104.1}
{"bond": "C-H", "radicals_formed": "FCCc1[c]cc(Cl)cc1 + hydrogen atom ([H])", "bond_dissociation_enthalpy_kcal_per_mol": 112.9}
{"bond": "C-F", "radicals_formed": "fluorine atom ([F]) + [CH2]Cc1ccc(Cl)cc1", "bond_dissociation_enthalpy_kcal_per_mol": 113.2}
{"bond": "C-H", "radicals_formed": "FCCc1c[c]c(Cl)cc1 + hydrogen atom ([H])", "bond_dissociation_enthalpy_kcal_per_mol": 114.5}

## O=C(O)CC(=O)c1cccc([N+](=O)[O-])c1

{"bond": "C-N", "radicals_formed": "O=C(O)CC(=O)c1c[c]ccc1 + O=[N+][O-]", "bond_dissociation_enthalpy_kcal_per_mol": 72.3}
{"bond": "C-C", "radicals_formed": "[CH2]C(=O)O + O=[C]c1cccc([N+](=O)[O-])c1", "bond_dissociation_enthalpy_kcal_per_mol": 79.0}
{"bond": "C-C", "radicals_formed": "O=[C]O + [CH2]C(=O)c1cccc([N+](=O)[O-])c1", "bond_dissociation_enthalpy_kcal_per_mol": 84.4}
{"bond": "C-H", "radicals_formed": "O=C(O)[CH]C(=O)c1cccc([N+](=O)[O-])c1 + hydrogen atom ([H])", "bond_dissociation_enthalpy_kcal_per_mol": 92.0}
{"bond": "C-C", "radicals_formed": "O=[C]CC(=O)O + O=[N+]([O-])c1c[c]ccc1", "bond_dissociation_enthalpy_kcal_per_mol": 98.5}
{"bond": "C-O", "radicals_formed": "O=[C]CC(=O)c1cccc([N+](=O)[O-])c1 + hydroxyl radical ([OH])", "bond_dissociation_enthalpy_kcal_per_mol": 109.2}
{"bond": "O-H", "radicals_formed": "[O]C(=O)CC(=O)c1cccc([N+](=O)[O-])c1 + hydrogen atom ([H])", "bond_dissociation_enthalpy_kcal_per_mol": 111.0}
{"bond": "C-H", "radicals_formed": "O=C(O)CC(=O)c1[c]ccc([N+](=O)[O-])c1 + hydrogen atom ([H])", "bond_dissociation_enthalpy_kcal_per_mol": 113.2}
{"bond": "C-H", "radicals_formed": "O=C(O)CC(=O)c1c[c]cc([N+](=O)[O-])c1 + hydrogen atom ([H])", "bond_dissociation_enthalpy_kcal_per_mol": 113.7}
{"bond": "C-H", "radicals_formed": "O=C(O)CC(=O)c1[c]c([N+](=O)[O-])ccc1 + hydrogen atom ([H])", "bond_dissociation_enthalpy_kcal_per_mol": 114.4}
{"bond": "C-H", "radicals_formed": "O=C(O)CC(=O)c1cc[c]c([N+](=O)[O-])c1 + hydrogen atom ([H])", "bond_dissociation_enthalpy_kcal_per_mol": 115.9}

## CC(=O)OC(N)CCCl

{"bond": "C-Cl", "radicals_formed": "[CH2]CC(N)OC(C)=O + chlorine atom ([Cl])", "bond_dissociation_enthalpy_kcal_per_mol": 84.8}
{"bond": "C-O", "radicals_formed": "CC([O])=O + N[CH]CCCl", "bond_dissociation_enthalpy_kcal_per_mol": 89.2}
{"bond": "C-C", "radicals_formed": "CC(=O)O[CH]N + [CH2]CCl", "bond_dissociation_enthalpy_kcal_per_mol": 89.6}
{"bond": "C-C", "radicals_formed": "[CH2]C(N)OC(C)=O + [CH2]Cl", "bond_dissociation_enthalpy_kcal_per_mol": 90.0}
{"bond": "C-N", "radicals_formed": "CC(=O)O[CH]CCCl + amino radical ([NH2])", "bond_dissociation_enthalpy_kcal_per_mol": 92.5}
{"bond": "C-C", "radicals_formed": "methyl radical ([CH3]) + NC(CCCl)O[C]=O", "bond_dissociation_enthalpy_kcal_per_mol": 93.3}
{"bond": "C-H", "radicals_formed": "CC(=O)O[C](N)CCCl + hydrogen atom ([H])", "bond_dissociation_enthalpy_kcal_per_mol": 97.8}
{"bond": "C-H", "radicals_formed": "CC(=O)OC(N)C[CH]Cl + hydrogen atom ([H])", "bond_dissociation_enthalpy_kcal_per_mol": 98.2}
{"bond": "C-H", "radicals_formed": "[CH2]C(=O)OC(N)CCCl + hydrogen atom ([H])", "bond_dissociation_enthalpy_kcal_per_mol": 98.4}
{"bond": "C-H", "radicals_formed": "CC(=O)OC(N)[CH]CCl + hydrogen atom ([H])", "bond_dissociation_enthalpy_kcal_per_mol": 100.0}
{"bond": "C-O", "radicals_formed": "acetyl radical (C[C]=O) + NC([O])CCCl", "bond_dissociation_enthalpy_kcal_per_mol": 101.6}
{"bond": "N-H", "radicals_formed": "CC(=O)OC([NH])CCCl + hydrogen atom ([H])", "bond_dissociation_enthalpy_kcal_per_mol": 105.2}

## CC(=O)Nc1cccc(C2CC2)c1C#N

{"bond": "C-N", "radicals_formed": "acetyl radical (C[C]=O) + N#Cc1c([NH])cccc1C1CC1", "bond_dissociation_enthalpy_kcal_per_mol": 84.8}
{"bond": "C-C", "radicals_formed": "methyl radical ([CH3]) + N#Cc1c(N[C]=O)cccc1C1CC1", "bond_dissociation_enthalpy_kcal_per_mol": 89.2}
{"bond": "C-H", "radicals_formed": "CC(=O)Nc1cccc([C]2CC2)c1C#N + hydrogen atom ([H])", "bond_dissociation_enthalpy_kcal_per_mol": 96.4}
{"bond": "C-H", "radicals_formed": "[CH2]C(=O)Nc1cccc(C2CC2)c1C#N + hydrogen atom ([H])", "bond_dissociation_enthalpy_kcal_per_mol": 97.9}
{"bond": "N-H", "radicals_formed": "CC(=O)[N]c1cccc(C2CC2)c1C#N + hydrogen atom ([H])", "bond_dissociation_enthalpy_kcal_per_mol": 99.9}
{"bond": "C-H", "radicals_formed": "CC(=O)Nc1cccc(C2[CH]C2)c1C#N + hydrogen atom ([H])", "bond_dissociation_enthalpy_kcal_per_mol": 108.4}
{"bond": "C-H", "radicals_formed": "CC(=O)Nc1c[c]cc(C2CC2)c1C#N + hydrogen atom ([H])", "bond_dissociation_enthalpy_kcal_per_mol": 112.6}
{"bond": "C-H", "radicals_formed": "CC(=O)Nc1cc[c]c(C2CC2)c1C#N + hydrogen atom ([H])", "bond_dissociation_enthalpy_kcal_per_mol": 112.8}
{"bond": "C-N", "radicals_formed": "CC([NH])=O + N#Cc1[c]cccc1C1CC1", "bond_dissociation_enthalpy_kcal_per_mol": 113.2}
{"bond": "C-H", "radicals_formed": "CC(=O)Nc1[c]ccc(C2CC2)c1C#N + hydrogen atom ([H])", "bond_dissociation_enthalpy_kcal_per_mol": 113.8}
{"bond": "C-C", "radicals_formed": "CC(=O)Nc1ccc[c]c1C#N + [CH]1CC1", "bond_dissociation_enthalpy_kcal_per_mol": 114.6}
{"bond": "C-C", "radicals_formed": "CC(=O)Nc1[c]c(C2CC2)ccc1 + [C]#N", "bond_dissociation_enthalpy_kcal_per_mol": 135.1}

## C#CCCN=C

{"bond": "C-C", "radicals_formed": "C#C[CH2] + [CH2]N=C", "bond_dissociation_enthalpy_kcal_per_mol": 66.8}
{"bond": "C-N", "radicals_formed": "C#CC[CH2] + C=[N]", "bond_dissociation_enthalpy_kcal_per_mol": 74.5}
{"bond": "C-H", "radicals_formed": "C#CC[CH]N=C + hydrogen atom ([H])", "bond_dissociation_enthalpy_kcal_per_mol": 86.6}
{"bond": "C-H", "radicals_formed": "C#C[CH]CN=C + hydrogen atom ([H])", "bond_dissociation_enthalpy_kcal_per_mol": 90.1}
{"bond": "C-H", "radicals_formed": "[CH]=NCCC#C + hydrogen atom ([H])", "bond_dissociation_enthalpy_kcal_per_mol": 97.7}
{"bond": "C-C", "radicals_formed": "[C]#C + [CH2]CN=C", "bond_dissociation_enthalpy_kcal_per_mol": 125.7}
{"bond": "C-H", "radicals_formed": "[C]#CCCN=C + hydrogen atom ([H])", "bond_dissociation_enthalpy_kcal_per_mol": 133.1}